Computed positions (Å) and forces (eV/Å, ±0.009), distorted molecules. Atoms in the order of the SMILES, hydrogens last

CC(=O)C[C@@H](CNC(C)=O)N=O

Energy above the relaxed shape: 0.511 eV

Positions:
C1 -1.848 -0.685 2.210
C2 -1.132 0.510 1.744
O3 -0.444 1.226 2.549
C4 -1.187 0.881 0.311
C5 -0.110 1.800 -0.154
C6 1.297 1.135 -0.177
N7 1.371 -0.001 -1.073
C8 1.160 -1.317 -0.675
C9 1.425 -2.309 -1.662
O10 0.786 -1.551 0.501
N11 -0.267 2.365 -1.536
O12 -1.302 2.024 -2.053
H13 -1.265 -1.531 1.838
H14 -1.911 -0.744 3.297
H15 -2.818 -0.717 1.818
H16 -1.217 -0.027 -0.273
H17 -2.175 1.328 0.160
H18 -0.023 2.623 0.494
H19 2.042 1.912 -0.448
H20 1.558 0.797 0.836
H21 1.702 0.138 -1.995
H22 0.557 -2.965 -1.735
H23 1.621 -1.942 -2.657
H24 2.252 -2.955 -1.370

Forces:
C1 0.974 -0.534 0.780
C2 2.936 2.885 3.079
O3 -2.013 -2.026 -2.257
C4 -0.975 -0.229 -0.561
C5 1.353 -1.079 -0.705
C6 0.020 0.350 0.505
N7 -0.230 -1.004 0.653
C8 -0.583 3.124 3.758
C9 -0.022 -2.417 -1.546
O10 0.614 0.091 -2.289
N11 -0.477 -0.380 0.639
O12 -0.036 0.152 -0.463
H13 -0.181 -0.109 -0.008
H14 0.221 0.194 -0.159
H15 -1.436 -0.205 -0.766
H16 0.047 -0.296 -0.305
H17 0.002 0.118 -0.091
H18 0.107 1.279 0.822
H19 -0.409 -0.599 -0.143
H20 -0.295 0.061 -0.301
H21 0.209 0.188 -0.647
H22 0.019 -0.019 0.037
H23 0.115 0.324 -0.180
H24 0.041 0.133 0.146

Bond to hydrogen, length, relaxed length, force on H away from its neighbour:
C1–H13 1.093 1.091 -0.009
C1–H14 1.090 1.085 -0.182
C1–H15 1.047 1.089 1.624
C4–H16 1.080 1.089 0.412
C4–H17 1.095 1.093 0.059
C5–H18 1.051 1.094 1.517
C6–H19 1.110 1.087 -0.659
C6–H20 1.099 1.087 -0.366
N7–H21 0.989 1.003 0.699
C9–H22 1.090 1.088 -0.006
C9–H23 1.078 1.087 0.297
C9–H24 1.089 1.088 -0.009

C[S@@](=O)CO[SiH2]CF

Energy above the relaxed shape: 0.209 eV

Positions:
C1 -0.321 0.791 2.194
S2 -1.387 -0.256 1.270
O3 -1.592 0.318 -0.082
C4 -0.175 -1.557 0.891
O5 0.839 -1.049 0.097
Si6 0.622 -0.660 -1.511
C7 0.357 1.204 -1.830
F8 1.258 1.599 -2.893
H9 -0.885 1.755 2.300
H10 -0.095 0.313 3.125
H11 0.575 0.987 1.602
H12 0.305 -1.882 1.825
H13 -0.688 -2.355 0.396
H14 -0.520 -1.466 -2.070
H15 1.825 -1.001 -2.174
H16 0.610 1.811 -0.997
H17 -0.667 1.461 -2.127

Forces:
C1 -0.120 1.656 -0.774
S2 -0.650 -1.153 -0.159
O3 -0.069 0.574 -0.297
C4 1.128 0.327 0.980
O5 0.094 0.262 -0.594
Si6 -1.641 0.593 0.165
C7 0.329 -0.452 -1.370
F8 -0.759 -0.309 0.690
H9 0.550 -0.926 0.225
H10 0.057 -0.059 0.589
H11 0.031 -0.072 0.146
H12 -0.445 -0.170 -0.118
H13 -0.570 -0.490 -0.125
H14 0.417 0.208 0.269
H15 1.063 -0.323 -0.406
H16 0.239 0.491 0.843
H17 0.347 -0.160 -0.067

Bond to hydrogen, length, relaxed length, force on H away from its neighbour:
C1–H9 1.122 1.087 -1.051
C1–H10 1.071 1.089 0.551
C1–H11 1.092 1.087 -0.067
C4–H12 1.099 1.090 -0.244
C4–H13 1.070 1.093 0.697
Si6–H14 1.505 1.475 -0.528
Si6–H15 1.415 1.474 1.172
C7–H16 1.061 1.089 0.999
C7–H17 1.097 1.088 -0.343